Computed geometry (isolated molecules, Å, at the energy minimum)

CCO[C@]1(C)CC[C@@H](CO[C@H]2CCCSC2)C1, C14H26O2S

Rotational constants (GHz): 1.160, 0.149, 0.144

43
C14H26O2S
C -4.978 -2.471 0.510
C -3.511 -2.746 0.744
O -2.930 -1.563 1.254
C -1.497 -1.513 1.266
C -0.894 -2.715 1.969
C -1.171 -0.185 1.940
C -1.547 0.867 0.895
C -1.312 0.183 -0.475
C -0.236 0.866 -1.294
O 0.972 0.852 -0.553
C 1.958 1.755 -1.023
C 3.014 1.827 0.066
C 4.155 2.786 -0.256
C 4.885 2.399 -1.533
S 3.797 2.429 -2.973
C 2.543 1.290 -2.351
C -0.963 -1.281 -0.149
H -5.103 -1.679 -0.226
H -5.454 -2.156 1.436
H -5.479 -3.368 0.148
H -3.028 -3.046 -0.192
H -3.389 -3.568 1.456
H 0.181 -2.576 2.073
H -1.059 -3.635 1.410
H -1.328 -2.831 2.962
H -0.097 -0.151 2.134
H -1.704 -0.078 2.884
H -0.945 1.769 0.997
H -2.594 1.143 1.000
H -2.230 0.218 -1.063
H -0.107 0.352 -2.253
H -0.525 1.904 -1.502
H 1.507 2.745 -1.168
H 2.522 2.120 0.994
H 3.409 0.818 0.217
H 4.863 2.791 0.575
H 3.769 3.802 -0.361
H 5.319 1.401 -1.440
H 5.691 3.096 -1.756
H 2.967 0.291 -2.233
H 1.776 1.248 -3.123
H 0.121 -1.406 -0.132
H -1.369 -1.984 -0.875

CCO[C@]1(C)CC[C@@H]2[C@H](N[C@H]3CCC[C@H](/C=N\O)[C@H]3C(F)F)[C@@H]21, C17H28F2N2O2

Rotational constants (GHz): 0.416, 0.161, 0.145

51
C17H28F2N2O2
C 0.706 -0.852 -4.603
C 1.383 0.336 -3.962
O 0.471 0.904 -3.039
C 1.026 1.865 -2.138
C 1.604 3.060 -2.887
C 2.070 1.250 -1.179
C 1.835 1.925 0.181
C 0.385 2.365 0.182
C -0.680 1.388 -0.247
N -0.472 -0.033 -0.335
C -1.154 -0.770 0.721
C -1.520 -2.180 0.281
C -2.314 -2.873 1.386
C -1.546 -2.908 2.707
C -1.042 -1.525 3.143
C -2.188 -0.696 3.656
N -2.112 0.344 4.392
O -0.774 0.668 4.673
C -0.318 -0.770 2.007
C 1.096 -1.262 1.787
F 1.172 -2.620 1.641
F 1.860 -0.961 2.876
C -0.103 2.339 -1.250
H -0.219 -0.542 -5.087
H 0.468 -1.604 -3.853
H 1.357 -1.300 -5.352
H 1.662 1.070 -4.724
H 2.297 0.022 -3.448
H 0.851 3.500 -3.541
H 2.469 2.776 -3.484
H 1.926 3.816 -2.170
H 1.880 0.182 -1.113
H 3.089 1.403 -1.534
H 2.086 1.274 1.019
H 2.463 2.813 0.276
H 0.087 3.155 0.856
H -1.677 1.677 0.084
H -0.773 -0.352 -1.247
H -2.101 -0.265 0.978
H -2.123 -2.122 -0.628
H -0.619 -2.748 0.043
H -3.260 -2.340 1.519
H -2.571 -3.889 1.088
H -2.183 -3.314 3.495
H -0.696 -3.579 2.609
H -0.336 -1.633 3.968
H -3.208 -0.976 3.422
H -0.867 1.426 5.252
H -0.186 0.268 2.320
H 1.556 -0.817 0.910
H -0.754 3.104 -1.650

CCO[C@]1(C)CC[C@H]2CN(C(N)=O)[C@@H]2C1, C11H20N2O2

Rotational constants (GHz): 1.097, 0.333, 0.285

35
C11H20N2O2
C 0.378 0.555 -4.554
C 0.374 -0.180 -3.235
O -0.506 0.513 -2.369
C -0.662 -0.020 -1.051
C -1.225 -1.440 -1.118
C -1.718 0.929 -0.436
C -1.934 0.835 1.088
C -0.549 0.967 1.665
C 0.051 0.677 3.054
N 1.224 0.108 2.320
C 2.013 -0.915 2.808
N 2.305 -0.809 4.150
O 2.399 -1.834 2.113
C 0.351 -0.145 1.156
C 0.695 0.010 -0.298
H 1.043 0.060 -5.260
H -0.625 0.578 -4.976
H 0.716 1.580 -4.415
H 1.384 -0.210 -2.815
H 0.041 -1.212 -3.379
H -1.615 -1.752 -0.151
H -2.044 -1.464 -1.836
H -0.470 -2.165 -1.416
H -2.653 0.759 -0.972
H -1.398 1.945 -0.676
H -2.382 -0.121 1.369
H -2.616 1.624 1.403
H -0.116 1.914 1.332
H 0.274 1.524 3.699
H -0.482 -0.098 3.612
H 2.290 0.111 4.555
H 3.064 -1.397 4.447
H -0.134 -1.116 1.313
H 1.177 0.974 -0.474
H 1.350 -0.784 -0.653